Conformers (computed, isolated molecules, atoms numbered as in the SMILES, hydrogens last, ±0.1 kcal/mol):

**O=C(C#Cn1ncnn1)O/C=N/O**

conformer,shape,ΔE (kcal/mol)
1,O1-C2-O10-C11 1°; C2-O10-C11-N12 180°; C11-N12-O13-H16 180°,0.00
2,O1-C2-O10-C11 0°; C2-O10-C11-N12 -177°; C11-N12-O13-H16 -180°,0.02
3,O1-C2-O10-C11 -162°; C2-O10-C11-N12 45°; C11-N12-O13-H16 -179°,4.36

**C[S@@](=O)[C@@H](CC=O)Cc1ccc(C#N)cc1**

conformer,shape,ΔE (kcal/mol)
1,C1-S2-C4-C5 143°; S2-C4-C5-C6 -71°; C4-C5-C6-O7 -4°; S2-C4-C8-C9 74°; C4-C8-C9-C10 -107°,0.00
2,C1-S2-C4-C5 150°; S2-C4-C5-C6 -163°; C4-C5-C6-O7 5°; S2-C4-C8-C9 78°; C4-C8-C9-C10 70°,0.27
3,C1-S2-C4-C5 83°; S2-C4-C5-C6 -171°; C4-C5-C6-O7 4°; S2-C4-C8-C9 -72°; C4-C8-C9-C10 83°,0.30
4,C1-S2-C4-C5 162°; S2-C4-C5-C6 -166°; C4-C5-C6-O7 9°; S2-C4-C8-C9 -102°; C4-C8-C9-C10 76°,0.88
5,C1-S2-C4-C5 77°; S2-C4-C5-C6 -169°; C4-C5-C6-O7 -111°; S2-C4-C8-C9 -63°; C4-C8-C9-C10 -90°,1.21

**C[S@@](=O)[C@H](CC=O)Cc1ccc(C#N)cc1**

conformer,shape,ΔE (kcal/mol)
1,C1-S2-C4-C5 -58°; S2-C4-C5-C6 100°; C4-C5-C6-O7 2°; S2-C4-C8-C9 -59°; C4-C8-C9-C10 -76°,0.00
2,C1-S2-C4-C5 -63°; S2-C4-C5-C6 101°; C4-C5-C6-O7 -1°; S2-C4-C8-C9 -177°; C4-C8-C9-C10 -115°,0.01
3,C1-S2-C4-C5 -121°; S2-C4-C5-C6 69°; C4-C5-C6-O7 34°; S2-C4-C8-C9 -65°; C4-C8-C9-C10 104°,0.52
4,C1-S2-C4-C5 -152°; S2-C4-C5-C6 162°; C4-C5-C6-O7 -3°; S2-C4-C8-C9 -83°; C4-C8-C9-C10 -63°,0.57
5,C1-S2-C4-C5 -77°; S2-C4-C5-C6 172°; C4-C5-C6-O7 -7°; S2-C4-C8-C9 85°; C4-C8-C9-C10 105°,1.76

**O=C(O)CN(c1ccccn1)c1scnc1CCn1cncn1**

conformer,shape,ΔE (kcal/mol)
1,O1-C2-O3-H24 179°; O1-C2-C4-N5 -114°; C2-C4-N5-C6 -86°; C4-N5-C6-C7 -167°; C4-N5-C12-S13 89°; hydrogen bond O3-H···N11 1.80 Å,0.00
2,O1-C2-O3-H24 -178°; O1-C2-C4-N5 164°; C2-C4-N5-C6 -72°; C4-N5-C6-C7 -175°; C4-N5-C12-S13 99°; hydrogen bond O3-H···N23 1.98 Å,1.23
3,O1-C2-O3-H24 -1°; O1-C2-C4-N5 30°; C2-C4-N5-C6 70°; C4-N5-C6-C7 168°; C4-N5-C12-S13 -75°,3.39
4,O1-C2-O3-H24 -180°; O1-C2-C4-N5 -115°; C2-C4-N5-C6 -88°; C4-N5-C6-C7 -164°; C4-N5-C12-S13 93°; hydrogen bond O3-H···N11 1.78 Å,4.17

**NC(=O)ON[C@@]1(/C=C/[C@@H]2CCCN2)C[C@H]1S(=O)(=O)C1CCCCC1**

conformer,shape,ΔE (kcal/mol)
1,H25-N1-C2-O3 -155°; N1-C2-O4-N5 -167°; C2-O4-N5-C6 90°; O4-N5-C6-C7 -178°; N5-C6-C7-C8 117°; S16 on C19 equatorial; hydrogen bond N1-H···O17 2.17 Å; hydrogen bond N5-H···O3 2.10 Å,0.00
2,H25-N1-C2-O3 -14°; N1-C2-O4-N5 2°; C2-O4-N5-C6 115°; O4-N5-C6-C7 -78°; N5-C6-C7-C8 119°; S16 on C19 equatorial; hydrogen bond N5-H···O18 2.01 Å,1.06
3,H25-N1-C2-O3 -165°; N1-C2-O4-N5 177°; C2-O4-N5-C6 -94°; O4-N5-C6-C7 -68°; N5-C6-C7-C8 132°; S16 on C19 equatorial; hydrogen bond N5-H···O18 2.07 Å,1.57
4,H25-N1-C2-O3 164°; N1-C2-O4-N5 -177°; C2-O4-N5-C6 105°; O4-N5-C6-C7 -58°; N5-C6-C7-C8 -88°; S16 on C19 equatorial; hydrogen bond N5-H···O3 2.04 Å,3.13
5,H25-N1-C2-O3 168°; N1-C2-O4-N5 -173°; C2-O4-N5-C6 51°; O4-N5-C6-C7 41°; N5-C6-C7-C8 17°; S16 on C19 equatorial; hydrogen bond N5-H···O18 2.01 Å,4.44

**NC(=O)ON[C@@]1(/C=C/[C@H]2CCCN2)C[C@H]1S(=O)(=O)C1CCCCC1**

conformer,shape,ΔE (kcal/mol)
1,H25-N1-C2-O3 -165°; N1-C2-O4-N5 172°; C2-O4-N5-C6 -104°; O4-N5-C6-C7 69°; N5-C6-C7-C8 -107°; S16 on C19 equatorial; hydrogen bond N5-H···O18 2.11 Å,0.00
2,H25-N1-C2-O3 -16°; N1-C2-O4-N5 -176°; C2-O4-N5-C6 -109°; O4-N5-C6-C7 68°; N5-C6-C7-C8 115°; S16 on C19 equatorial; hydrogen bond N5-H···O18 2.08 Å,0.21
3,H25-N1-C2-O3 11°; N1-C2-O4-N5 7°; C2-O4-N5-C6 138°; O4-N5-C6-C7 -81°; N5-C6-C7-C8 -4°; S16 on C19 equatorial; hydrogen bond N5-H···O17 2.01 Å,1.16
4,H25-N1-C2-O3 -18°; N1-C2-O4-N5 177°; C2-O4-N5-C6 -93°; O4-N5-C6-C7 -66°; N5-C6-C7-C8 131°; S16 on C19 equatorial; hydrogen bond N5-H···O17 2.09 Å,1.58